Enthalpies of isomers of C7H11NO4, calculated (isolated molecules, 298.15 K, ±0.2 kcal/mol)

| isomer | enthalpy above the lowest of these (kcal/mol) |
| --- | --- |
| CN(C)C(=O)/C=C\[C@H](O)C(=O)O | 0.0 |
| CN(C)C(=O)/C=C/[C@H](O)C(=O)O | 6.0 |